**Effects of one substituent (calculated, isolated molecules, 298.15 K, from a machine-learned potential, ±2 kJ/mol)**

Bond dissociation enthalpy:

{"substituent": "4-nitrophenyl", "molecule": "CC(=O)NC(F)Cc1ccc([N+](=O)[O-])cc1", "product": "CC(=O)N[CH]F + [CH2]c1ccc([N+](=O)[O-])cc1", "bond_dissociation_enthalpy_kj_per_mol": 330.8}
{"substituent": "methoxy", "molecule": "COCC(F)NC(C)=O", "product": "[CH2]OC + CC(=O)N[CH]F", "bond_dissociation_enthalpy_kj_per_mol": 370.0}
{"substituent": "hydroxymethyl", "molecule": "CC(=O)NC(F)CCO", "product": "CC(=O)N[CH]F + [CH2]CO", "bond_dissociation_enthalpy_kj_per_mol": 393.3}
{"substituent": "trimethylsilyl", "molecule": "CC(=O)NC(F)C[Si](C)(C)C", "product": "CC(=O)N[CH]F + [CH2][Si](C)(C)C", "bond_dissociation_enthalpy_kj_per_mol": 377.6}
{"substituent": "methoxycarbonyl", "molecule": "COC(=O)CC(F)NC(C)=O", "product": "[CH2]C(=O)OC + CC(=O)N[CH]F", "bond_dissociation_enthalpy_kj_per_mol": 372.9}
{"substituent": "trifluoromethyl", "molecule": "CC(=O)NC(F)CC(F)(F)F", "product": "CC(=O)N[CH]F + [CH2]C(F)(F)F", "bond_dissociation_enthalpy_kj_per_mol": 382.1}
{"substituent": "dihydroxyboryl", "molecule": "CC(=O)NC(F)CB(O)O", "product": "CC(=O)N[CH]F + [CH2]B(O)O", "bond_dissociation_enthalpy_kj_per_mol": 381.0}
{"substituent": "H", "molecule": "CC(=O)NC(C)F", "product": "CC(=O)N[CH]F + [CH3]", "bond_dissociation_enthalpy_kj_per_mol": 386.0}
{"substituent": "4-chlorophenyl", "molecule": "CC(=O)NC(F)Cc1ccc(Cl)cc1", "product": "CC(=O)N[CH]F + [CH2]c1ccc(Cl)cc1", "bond_dissociation_enthalpy_kj_per_mol": 335.4}
{"substituent": "2-hydroxyethyl", "molecule": "CC(=O)NC(F)CCCO", "product": "CC(=O)N[CH]F + [CH2]CCO", "bond_dissociation_enthalpy_kj_per_mol": 392.4}

{"substituent": "benzyl", "molecule": "OOCC(O)CCc1ccccc1", "product": "OOC[C](O)CCc1ccccc1 + [H]", "bond_dissociation_enthalpy_kj_per_mol": 395.6}
{"substituent": "cyclopropyl", "molecule": "OOCC(O)CC1CC1", "product": "OOC[C](O)CC1CC1 + [H]", "bond_dissociation_enthalpy_kj_per_mol": 395.1}
{"substituent": "aminomethyl", "molecule": "NCCC(O)COO", "product": "NCC[C](O)COO + [H]", "bond_dissociation_enthalpy_kj_per_mol": 386.5}
{"substituent": "methylsulfonyl", "molecule": "CS(=O)(=O)CC(O)COO", "product": "CS(=O)(=O)C[C](O)COO + [H]", "bond_dissociation_enthalpy_kj_per_mol": 383.6}
{"substituent": "vinyl", "molecule": "C=CCC(O)COO", "product": "C=CC[C](O)COO + [H]", "bond_dissociation_enthalpy_kj_per_mol": 395.8}
{"substituent": "methoxycarbonyl", "molecule": "COC(=O)CC(O)COO", "product": "COC(=O)C[C](O)COO + [H]", "bond_dissociation_enthalpy_kj_per_mol": 395.7}
{"substituent": "acetyl", "molecule": "CC(=O)CC(O)COO", "product": "CC(=O)C[C](O)COO + [H]", "bond_dissociation_enthalpy_kj_per_mol": 395.3}
{"substituent": "H", "molecule": "CC(O)COO", "product": "C[C](O)COO + [H]", "bond_dissociation_enthalpy_kj_per_mol": 394.8}

Proton affinity:

{"substituent": "aminomethyl", "molecule": "CC(=O)Nc1cccc(CN)n1", "product": "CC(=O)Nc1cccc(CN)[nH+]1", "proton_affinity_kj_per_mol": 993.1}
{"substituent": "phenyl", "molecule": "CC(=O)Nc1cccc(-c2ccccc2)n1", "product": "CC(=O)Nc1cccc(-c2ccccc2)[nH+]1", "proton_affinity_kj_per_mol": 980.4}
{"substituent": "methylsulfonyl", "molecule": "CC(=O)Nc1cccc(S(C)(=O)=O)n1", "product": "CC(=O)Nc1cccc(S(C)(=O)=O)[nH+]1", "proton_affinity_kj_per_mol": 925.7}
{"substituent": "carboxy", "molecule": "CC(=O)Nc1cccc(C(=O)O)n1", "product": "CC(=O)Nc1cccc(C(=O)O)[nH+]1", "proton_affinity_kj_per_mol": 943.5}
{"substituent": "benzyl", "molecule": "CC(=O)Nc1cccc(Cc2ccccc2)n1", "product": "CC(=O)Nc1cccc(Cc2ccccc2)[nH+]1", "proton_affinity_kj_per_mol": 988.2}
{"substituent": "dimethylamino", "molecule": "CC(=O)Nc1cccc(N(C)C)n1", "product": "CC(=O)Nc1cccc(N(C)C)[nH+]1", "proton_affinity_kj_per_mol": 999.0}
{"substituent": "tert-butyl", "molecule": "CC(=O)Nc1cccc(C(C)(C)C)n1", "product": "CC(=O)Nc1cccc(C(C)(C)C)[nH+]1", "proton_affinity_kj_per_mol": 984.3}
{"substituent": "acetoxy", "molecule": "CC(=O)Nc1cccc(OC(C)=O)n1", "product": "CC(=O)Nc1cccc(OC(C)=O)[nH+]1", "proton_affinity_kj_per_mol": 955.4}
{"substituent": "ethyl", "molecule": "CCc1cccc(NC(C)=O)n1", "product": "CCc1cccc(NC(C)=O)[nH+]1", "proton_affinity_kj_per_mol": 976.8}
{"substituent": "chloro", "molecule": "CC(=O)Nc1cccc(Cl)n1", "product": "CC(=O)Nc1cccc(Cl)[nH+]1", "proton_affinity_kj_per_mol": 932.7}
{"substituent": "methylthio", "molecule": "CSc1cccc(NC(C)=O)n1", "product": "CSc1cccc(NC(C)=O)[nH+]1", "proton_affinity_kj_per_mol": 963.6}
{"substituent": "ethynyl", "molecule": "C#Cc1cccc(NC(C)=O)n1", "product": "C#Cc1cccc(NC(C)=O)[nH+]1", "proton_affinity_kj_per_mol": 958.3}